## Bonds broken and formed (computed, isolated molecules, 298.15 K, bond dissociation enthalpies in kcal/mol, ±0.5 kcal/mol)

COc1coc(F)n1 + Cl -> Fc1nc(OCCl)co1 + [H][H]: ΔH 14.2 kcal/mol
  broken: C-H in COc1coc(F)n1 98.5, Cl-H in Cl 103.0
  formed: C-Cl in Fc1nc(OCCl)co1 83.2, H-H in [H][H] 104.1

CC(=O)OCCCCC(N)=O + [H][H] -> CC(=O)O + CCCCC(N)=O: ΔH -15.2 kcal/mol
  broken: O-C in CC(=O)OCCCCC(N)=O 91.5, H-H in [H][H] 104.1
  formed: O-H in CC(=O)O 109.3, C-H in CCCCC(N)=O 101.5